Distorted molecules, calculated positions (Å), displacements from the relaxed shape (Å), forces (eV/Å, ±0.009) and work on the way back, half of force times distance (eV). Atoms in the order of the SMILES, hydrogens last

Nc1ccc([C@@H](O)[C@@H](O)CO)cc1

atom x y z dx dy dz Fx Fy Fz work
N1 3.64 1.58 0.33 0.00 0.00 0.02 0.26 -1.38 -1.71 0.02
C2 2.32 1.24 0.00 0.01 -0.02 -0.02 0.15 2.08 2.67 0.05
C3 1.29 1.77 0.81 0.02 0.01 0.00 -0.41 -0.13 0.21 0.00
C4 -0.03 1.39 0.58 0.01 0.00 0.03 -0.33 -0.33 -0.94 0.02
C5 -0.38 0.53 -0.49 -0.02 0.02 -0.01 1.52 0.40 0.80 0.02
C6 -1.77 0.07 -0.68 0.02 0.02 0.00 -0.81 -1.41 -0.33 0.02
O7 -2.15 -0.05 -2.04 -0.02 0.01 0.01 0.07 0.42 0.11 0.00
C8 -2.07 -1.33 0.00 0.02 -0.03 0.01 -0.95 1.97 -0.51 0.04
O9 -1.52 -2.34 -0.74 -0.02 0.01 0.02 1.47 -0.92 -0.04 0.02
C10 -1.64 -1.40 1.43 0.01 0.00 -0.02 0.61 0.04 0.63 0.00
O11 -0.25 -1.73 1.55 0.02 -0.02 0.00 -0.44 0.05 -0.08 0.00
C12 0.69 0.05 -1.24 0.01 0.01 0.04 -1.86 -0.96 -1.40 0.04
C13 1.98 0.41 -1.01 -0.01 0.01 0.03 2.07 -1.25 -2.01 0.05
H14 4.25 1.49 -0.49 -0.01 -0.01 -0.01 -0.17 0.16 0.70 0.00
H15 3.77 2.45 0.79 0.01 0.00 -0.01 -0.06 0.78 0.34 0.00
H16 1.50 2.45 1.63 0.01 0.01 0.01 0.11 -0.27 -0.36 0.00
H17 -0.86 1.78 1.14 -0.02 -0.02 -0.03 0.12 0.29 0.42 0.01
H18 -2.45 0.79 -0.25 0.00 -0.01 0.00 -0.35 0.45 0.36 0.00
H19 -1.91 -0.94 -2.31 0.00 0.02 0.00 0.10 -0.35 -0.07 0.00
H20 -3.16 -1.44 -0.07 0.01 0.00 0.00 0.21 0.09 0.16 0.00
H21 -0.64 -2.49 -0.33 0.00 0.02 0.02 -0.64 -0.08 -0.48 0.01
H22 -1.88 -0.50 2.01 0.01 -0.02 0.02 0.07 0.28 -0.21 0.00
H23 -2.16 -2.18 1.92 0.01 0.05 0.00 -0.33 -0.86 0.39 0.02
H24 0.24 -0.93 1.32 0.00 -0.01 -0.03 0.22 0.12 -0.01 0.00
H25 0.46 -0.61 -2.11 0.00 0.01 0.00 0.20 0.46 0.66 0.00
H26 2.79 0.02 -1.68 0.00 0.01 -0.02 -0.84 0.34 0.71 0.01

Sum of the work: 0.34 eV. Energy above the relaxed shape: 0.34 eV

C/N=C(/CC(C)C)C(C)(C)C

atom x y z dx dy dz Fx Fy Fz work
C1 1.13 -1.75 -2.15 0.14 0.13 -0.04 -10.33 -5.34 7.70 1.22
N2 1.25 -1.23 -0.77 0.00 -0.03 0.09 -0.52 3.43 -1.38 0.11
C3 0.62 -0.03 -0.51 -0.03 0.11 -0.05 8.52 -9.04 4.11 0.73
C4 0.94 0.36 0.84 -0.12 0.04 -0.08 2.60 2.38 3.69 0.26
C5 0.14 -0.21 1.93 0.06 -0.11 -0.10 -5.58 3.17 3.55 0.52
C6 0.05 -1.67 2.20 0.06 -0.06 0.03 -6.34 2.17 -5.64 0.34
C7 0.50 0.50 3.41 -0.01 -0.03 0.06 5.74 -1.29 -6.69 0.21
C8 -0.12 0.58 -1.34 0.33 -0.07 -0.14 -14.12 4.54 5.63 2.88
C9 -0.73 2.06 -0.47 -0.03 0.04 0.08 6.05 -0.01 -5.79 0.32
C10 -0.02 1.05 -2.54 0.04 0.11 0.12 2.99 -2.74 -11.53 0.78
C11 -1.80 -0.12 -1.10 -0.03 0.02 0.05 -0.10 0.19 -3.45 0.08
H12 1.11 -2.84 -1.93 -0.11 0.09 0.04 1.04 0.37 -0.40 0.05
H13 1.70 -1.62 -2.88 0.03 -0.12 0.00 5.19 2.25 -6.22 0.06
H14 -0.15 -1.91 -2.47 -0.12 -0.11 0.02 3.49 1.44 0.28 0.29
H15 1.85 -0.16 1.18 -0.17 -0.02 0.05 0.79 0.58 -1.17 0.10
H16 1.14 1.56 1.11 -0.05 0.16 0.16 -0.69 -3.19 -1.18 0.33
H17 -0.96 0.08 1.74 -0.04 -0.20 -0.05 1.05 0.01 0.27 0.03
H18 -0.69 -1.99 2.84 0.01 -0.10 -0.12 -1.77 0.14 1.77 0.12
H19 0.85 -1.92 2.54 -0.12 0.11 0.12 8.80 -3.59 3.22 0.53
H20 -0.24 -2.16 1.27 0.09 -0.08 0.03 0.66 -0.34 -0.11 -0.04
H21 0.56 1.58 3.29 0.03 -0.04 0.01 0.26 0.04 0.20 0.00
H22 1.57 -0.05 3.54 0.05 -0.25 -0.07 -2.12 1.90 0.32 0.30
H23 -0.09 0.22 4.13 0.07 -0.03 -0.03 -3.44 -1.63 3.86 0.15
H24 -1.38 2.47 -1.21 0.12 -0.05 -0.12 -0.56 0.55 -0.31 0.03
H25 -1.02 2.17 0.46 -0.02 0.23 -0.03 -1.80 -0.63 4.65 0.12
H26 0.33 2.58 -0.50 0.14 -0.07 0.11 -2.22 -0.06 -0.14 0.16
H27 1.00 1.22 -2.77 0.06 -0.16 -0.07 1.13 0.94 -0.38 0.03
H28 -0.07 -0.04 -3.48 -0.01 -0.09 -0.19 -0.09 2.78 2.35 0.35
H29 -0.63 1.69 -3.10 0.13 0.04 -0.02 -1.29 1.23 0.26 0.06
H30 -2.17 -0.38 -0.15 -0.06 -0.12 -0.03 -0.05 1.07 1.68 0.09
H31 -1.75 -1.12 -1.47 -0.07 0.01 0.12 0.39 -0.60 -0.99 0.08
H32 -2.64 0.40 -1.80 -0.10 -0.01 -0.11 2.28 -0.71 1.84 0.21

Sum of the work: 10.51 eV. Energy above the relaxed shape: 11.26 eV